**Computed enthalpies of isomers (gas phase, 298.15 K, ±0.01 eV)**

C8H12O:

isomer: enthalpy above the lowest of these (eV)
C=CC[C@H]1O[C@H]1C1CC1: 0.062
C=CC[C@H]1O[C@@H]1C1CC1: 0.000

C11H15NO2:

c1cc(O[C@H]2CC[C@H]3COC[C@@H]32)c[nH]1: 0.497
c1cc(O[C@H]2CC[C@@H]3COC[C@H]32)c[nH]1: 0.485
c1cc(O[C@H]2CC[C@H]3COC[C@H]32)c[nH]1: 0.055
c1cc(O[C@H]2CC[C@@H]3COC[C@@H]32)c[nH]1: 0.000

CH5BO3S:

OB(O)[C@H](O)S: 1.133
OB(O)OCS: 0.000

C10H12O3:

OCCO/C=C/Oc1ccccc1: 0.008
OCCO/C=C\Oc1ccccc1: 0.000

C10H16O:

C=C(C)C/C(O)=C\C1CCC1: 0.061
C=C(C)C/C(O)=C/C1CCC1: 0.000

C11H12N2O2:

N#C[C@](O)(Cc1ccc(N)cc1)[C@@H]1CO1: 0.028
N#C[C@](O)(Cc1ccc(N)cc1)[C@H]1CO1: 0.000

C5H8FNO:

C/C=N\C(=O)CCF: 0.040
C/C=N/C(=O)CCF: 0.000

C10H14N4:

C(=N/c1cncnn1)/C1CCCCC1: 0.094
C(=N\c1cncnn1)/C1CCCCC1: 0.000